Distorted molecules, calculated positions (pm) and forces (nN, ±0.014). Atoms in the order of the SMILES, hydrogens last

C=C[C@@H](OC(=O)C[S@](C)=O)c1ccccc1:

Energy above the relaxed shape: 1091 zJ

atom x y z Fx Fy Fz
C1 -333.9 -142.4 -151.5 -1.548 3.401 0.716
C2 -202.2 -138.3 -121.9 -5.817 -1.723 -1.834
C3 -148.0 -37.7 -32.5 -1.422 -1.346 0.687
O4 -89.9 -114.6 66.6 3.201 0.495 8.213
C5 -49.3 -35.3 182.5 -3.738 -0.190 0.705
O6 -87.4 77.5 202.9 0.442 -0.295 -2.080
C7 17.1 -106.9 298.0 -1.084 -9.262 -11.555
S8 195.4 -127.6 249.9 -0.683 4.617 11.908
C9 225.5 58.1 235.5 12.739 -12.629 16.602
O10 213.2 -199.4 132.5 0.128 -3.608 -8.463
C11 -42.8 33.0 -96.1 6.471 6.324 -6.152
C12 94.6 -12.6 -132.9 -11.988 -10.506 11.940
C13 182.6 62.0 -187.1 13.577 -12.257 1.438
C14 155.1 172.1 -239.2 7.026 14.948 -9.787
C15 37.8 225.1 -221.3 -9.769 5.883 0.066
C16 -67.4 160.8 -147.5 2.542 -1.922 -1.153
H17 -379.8 -208.6 -220.6 0.322 -1.544 -0.641
H18 -413.8 -65.4 -120.6 2.776 -1.461 -0.065
H19 -149.0 -223.3 -158.9 1.655 0.096 -0.050
H20 -229.6 25.5 7.1 0.871 -0.079 -0.403
H21 -36.4 -215.4 287.7 2.723 3.284 0.807
H22 -7.3 -71.8 386.8 -0.796 3.511 6.253
H23 329.2 40.7 232.4 2.221 1.728 -1.540
H24 203.2 93.2 330.2 -1.129 1.351 2.764
H25 175.8 84.2 170.5 -13.060 8.866 -19.213
H26 109.2 -116.4 -70.9 0.951 3.877 -3.393
H27 284.2 4.2 -190.4 -2.391 2.747 -0.574
H28 239.4 243.9 -307.3 -3.891 -3.874 3.489
H29 12.6 325.0 -268.4 0.542 -2.082 1.043
H30 -168.9 191.8 -147.1 -0.876 1.652 0.274

S=C(Cc1ccco1)OCOc1ccccc1:

Energy above the relaxed shape: 289 zJ

atom x y z Fx Fy Fz
S1 -147.4 -75.8 -373.9 1.623 0.831 1.644
C2 -62.1 25.6 -271.5 -1.253 -1.771 -2.101
C3 -106.1 165.1 -249.2 3.577 1.790 3.725
C4 -141.8 184.0 -103.8 -6.439 -2.837 0.257
C5 -261.4 143.6 -40.3 8.223 4.343 4.513
C6 -245.8 180.7 102.2 3.957 0.559 -5.989
C7 -120.8 236.3 104.3 0.170 -0.062 4.782
O8 -61.5 234.8 -12.7 3.583 1.227 -1.953
O9 45.7 -1.7 -200.4 -0.355 2.645 0.172
C10 94.6 -130.8 -192.0 1.839 -2.242 -4.287
O11 198.1 -135.6 -103.5 0.703 -0.137 0.111
C12 165.2 -137.4 28.5 -0.196 1.883 3.266
C13 36.6 -97.2 79.0 2.464 -2.053 -2.469
C14 18.6 -104.1 215.5 -6.495 3.366 -0.319
C15 122.4 -124.9 297.6 -1.330 -1.622 8.307
C16 247.1 -156.2 254.5 0.190 -0.556 -1.724
C17 273.0 -162.5 119.7 -7.756 1.852 -0.012
H18 -23.6 236.6 -264.8 -0.044 -0.623 -0.554
H19 -184.6 190.9 -311.4 -2.483 0.540 -1.727
H20 -343.2 113.6 -84.3 -6.321 -2.865 -3.576
H21 -304.2 171.9 185.2 -2.750 -0.594 2.699
H22 -54.4 270.6 187.8 -1.626 -0.484 -1.561
H23 13.2 -193.3 -163.4 -0.934 -1.345 0.149
H24 138.2 -160.5 -295.2 -1.354 0.529 2.699
H25 -44.2 -76.1 9.3 0.162 0.183 0.610
H26 -87.0 -71.5 257.8 3.734 -1.505 -1.377
H27 98.9 -137.7 413.0 0.986 0.909 -3.969
H28 316.4 -189.8 325.0 1.989 -0.195 1.302
H29 361.4 -189.1 84.8 6.133 -1.764 -2.617